Computed positions (Å) and forces (meV/Å, ±9), a distorted molecule. Atoms in the order of the SMILES, hydrogens last

CC#CCSC(=O)CCOC

Energy above the relaxed shape: 6175 meV

23
positions, forces
C 2.603 3.963 3.196 1348 1339 -3909
C 2.358 3.072 1.964 -370 -63 1775
C 2.074 2.287 1.078 -314 1595 950
C 1.522 1.422 0.079 9356 -8015 8337
S 0.637 -0.002 1.085 -609 1326 -1343
C 0.144 -0.996 -0.357 2543 594 1306
O 0.718 -1.015 -1.392 951 1913 -2464
C -0.557 -2.170 -0.038 4228 -5232 -5504
C -1.456 -2.660 -1.013 -2056 5102 -3757
O -2.454 -1.504 -0.984 -154 -1071 -2548
C -3.323 -1.442 -2.138 5519 -8839 -3744
H 2.249 3.709 4.184 -491 -122 -309
H 3.672 4.156 3.195 515 -860 669
H 2.430 5.006 2.776 -1123 -1005 1167
H 0.957 1.737 -0.547 -6666 3874 -7733
H 2.438 0.706 -0.253 -2261 2043 -279
H -0.882 -2.268 0.798 -4448 -222 10165
H 0.157 -3.083 -0.019 140 1634 32
H -2.054 -3.459 -1.067 -1814 -3614 1675
H -1.015 -2.738 -2.006 440 795 -191
H -4.037 -0.910 -1.918 -6633 6655 1824
H -2.929 -1.425 -3.264 64 967 2699
H -4.015 -2.436 -2.359 1836 1204 1184